Distorted molecules, calculated positions (bohr), displacements from the relaxed shape (bohr), forces (hartree/bohr, ±0.00018) and work on the way back, half of force times distance (hartree). Atoms in the order of the SMILES, hydrogens last

# N#CCC(=O)Cc1ccc(F)cc1

atom x y z dx dy dz Fx Fy Fz work
N1 -3.314 -1.524 -5.581 -0.001 0.030 -0.020 -0.0067 0.0067 0.0272 0.0002
C2 -3.901 -1.027 -3.509 -0.007 0.047 0.001 0.0062 -0.0066 -0.0308 0.0002
C3 -4.613 -0.527 -0.905 -0.053 0.017 -0.017 0.0344 -0.0033 0.0065 0.0010
C4 -3.295 -2.396 1.012 0.022 -0.043 0.009 -0.0104 0.0262 -0.0324 0.0008
O5 -4.465 -2.967 2.836 0.013 0.034 -0.017 -0.0124 -0.0126 0.0275 0.0005
C6 -0.621 -3.105 0.519 -0.016 0.005 0.003 0.0126 -0.0197 -0.0034 0.0002
C7 1.022 -0.799 0.510 -0.053 0.002 0.002 0.0373 0.0215 -0.0038 0.0010
C8 2.234 0.118 -1.732 0.098 0.002 -0.012 -0.0417 -0.0290 0.0253 0.0022
C9 3.612 2.269 -1.738 -0.022 -0.007 -0.030 0.0340 0.0352 0.0128 0.0007
C10 4.116 3.513 0.560 0.077 0.014 -0.003 -0.0323 -0.0351 -0.0039 0.0015
F11 5.479 5.563 0.652 -0.001 -0.022 0.059 0.0159 0.0218 -0.0046 0.0004
C12 3.040 2.627 2.785 0.027 -0.020 -0.028 0.0165 0.0209 0.0063 0.0001
C13 1.609 0.482 2.785 0.085 -0.004 0.019 -0.0283 -0.0268 -0.0255 0.0014
H14 -6.589 -0.638 -0.662 0.007 0.006 -0.031 -0.0215 -0.0027 0.0035 0.0001
H15 -3.973 1.377 -0.388 -0.036 0.008 0.041 -0.0015 -0.0032 -0.0015 0.0000
H16 -0.440 -4.088 -1.322 0.050 -0.024 -0.015 -0.0037 0.0055 0.0088 0.0002
H17 -0.089 -4.460 2.020 -0.025 -0.032 0.023 -0.0003 0.0079 -0.0073 0.0002
H18 1.811 -0.860 -3.440 0.023 -0.004 0.044 0.0011 -0.0040 -0.0125 0.0003
H19 4.490 3.036 -3.418 0.017 0.030 0.001 -0.0024 -0.0029 -0.0017 0.0001
H20 3.347 3.690 4.509 -0.040 0.032 -0.037 0.0018 -0.0024 -0.0013 0.0001
H21 0.702 -0.253 4.443 -0.005 -0.042 -0.064 0.0014 0.0027 0.0109 0.0004

Sum of the work: 0.0114 hartree. Energy above the relaxed shape: 0.0114 hartree

# C[SiH2]c1ccncc1

atom x y z dx dy dz Fx Fy Fz work
C1 -3.101 -2.524 -3.276 0.000 0.000 0.000 0.0003 0.0008 -0.0005 0.0000
Si2 -0.523 -3.139 -0.960 0.000 0.000 0.000 -0.0017 -0.0011 0.0014 0.0000
C3 0.591 -0.137 0.536 0.000 0.000 0.000 -0.0272 -0.0069 0.0268 0.0000
C4 2.534 1.305 -0.524 0.000 0.000 0.000 0.0196 0.0436 0.0159 0.0000
C5 3.274 3.544 0.631 0.000 0.000 0.000 -0.0158 0.0165 0.0346 0.0000
N6 1.919 4.708 3.382 -0.312 0.269 0.635 0.1449 0.0266 -0.1545 0.0681
C7 0.372 3.068 3.764 0.000 0.000 0.000 -0.0997 -0.0328 0.0927 0.0000
C8 -0.499 0.810 2.745 0.000 0.000 0.000 0.0068 -0.0334 -0.0384 0.0000
H9 -3.746 -4.282 -4.133 0.000 0.000 0.000 0.0001 -0.0001 -0.0002 0.0000
H10 -4.712 -1.630 -2.356 0.000 0.000 0.000 0.0002 0.0000 0.0001 0.0000
H11 -2.451 -1.275 -4.780 0.000 0.000 0.000 -0.0002 -0.0002 0.0001 0.0000
H12 1.657 -4.324 -2.241 0.000 0.000 0.000 0.0003 0.0002 0.0001 0.0000
H13 -1.439 -4.827 1.069 0.000 0.000 0.000 0.0001 0.0001 -0.0002 0.0000
H14 3.487 0.693 -2.228 0.000 0.000 0.000 0.0015 0.0020 0.0000 0.0000
H15 4.778 4.673 -0.173 0.000 0.000 0.000 -0.0021 0.0030 0.0056 0.0000
H16 -0.448 3.812 5.484 0.000 0.000 0.000 -0.0285 -0.0208 0.0155 0.0000
H17 -2.002 -0.203 3.694 0.000 0.000 0.000 0.0016 0.0027 0.0007 0.0000

Sum of the work: 0.0681 hartree. Energy above the relaxed shape: 0.0924 hartree

# N[C@H](O)/C=C/C1CCC1

atom x y z dx dy dz Fx Fy Fz work
N1 6.838 -0.746 -1.357 0.056 -0.102 0.106 -0.0045 0.0618 0.0038 0.0031
C2 4.543 1.140 -2.315 -0.010 0.476 -0.059 -0.0939 -0.4886 0.0985 0.1187
O3 4.818 3.206 -2.575 -0.379 -0.026 0.288 0.4114 0.1087 0.1245 0.0614
C4 2.521 0.604 -0.146 -0.060 -0.014 0.085 -0.0089 -0.0024 -0.0303 0.0010
C5 0.041 -0.099 -0.395 -0.165 0.027 0.219 0.2015 0.0163 -0.1359 0.0313
C6 -1.449 -0.142 1.480 0.366 0.002 0.148 -0.2748 -0.0756 -0.0116 0.0512
C7 -3.481 -2.737 1.734 -0.171 -0.116 -0.058 0.0398 0.0481 0.0358 0.0072
C8 -5.950 -1.202 2.158 -0.245 -0.197 -0.034 0.1115 0.0616 0.0477 0.0205
C9 -4.399 1.135 0.743 -0.020 0.003 0.025 0.0016 -0.0406 -0.0233 0.0004
H10 7.844 0.043 0.268 0.340 -0.161 0.175 -0.0261 -0.0118 -0.0401 0.0070
H11 7.992 -0.467 -2.878 -0.121 0.064 -0.047 0.0114 -0.0071 0.0072 0.0011
H12 3.917 -0.218 -3.959 0.087 0.052 -0.007 0.0088 0.0275 0.0118 -0.0011
H13 3.894 4.105 -3.132 0.239 -0.022 0.072 -0.3217 0.3057 -0.1909 0.0487
H14 3.170 1.078 1.640 -0.002 -0.222 0.027 0.0167 0.0143 0.0371 0.0011
H15 0.148 -0.698 -2.297 0.480 0.097 0.186 -0.0440 -0.0147 -0.0244 0.0135
H16 -0.883 0.539 3.022 0.202 -0.036 -0.100 0.0436 0.0507 0.1289 0.0030
H17 -3.205 -3.412 -0.095 0.229 0.303 -0.145 -0.0045 -0.0241 -0.0259 0.0023
H18 -2.546 -3.772 3.232 0.131 0.075 -0.082 -0.0143 -0.0173 -0.0005 0.0016
H19 -5.970 -0.605 4.279 -0.029 -0.098 0.104 -0.0092 -0.0156 -0.0372 0.0010
H20 -7.606 -1.933 1.502 -0.119 -0.213 0.040 -0.0443 -0.0129 -0.0195 -0.0036
H21 -4.797 0.800 -1.498 -0.021 -0.198 -0.199 0.0156 0.0206 0.0553 0.0077
H22 -4.391 3.068 1.504 0.260 -0.008 0.172 -0.0156 -0.0046 -0.0110 0.0030

Sum of the work: 0.3801 hartree. Energy above the relaxed shape: 0.3499 hartree